# Computed reaction enthalpies from bond strengths (gas phase, 298.15 K, bond dissociation enthalpies in kcal/mol, machine-learned potential, ±0.5 kcal/mol)

CSc1cc(Cl)cnn1 + hydrogen fluoride (F) → fluoromethane (CF) + Sc1cc(Cl)cnn1: ΔH 14.2 kcal/mol
  broken: C-S in CSc1cc(Cl)cnn1 76.0, F-H in hydrogen fluoride (F) 136.3
  formed: C-F in fluoromethane (CF) 110.3, S-H in Sc1cc(Cl)cnn1 87.8